Conformers, computed (isolated molecules, atoms numbered as in the SMILES, hydrogens last, ±0.1 kcal/mol):

Cn1nnc(F)c1OCB(O)O:

conformer  shape                                                                                               relative energy (kcal/mol)
1          C5-C7-O8-C9 -5°; C7-O8-C9-B10 -179°; O8-C9-B10-O11 180°; C9-B10-O11-H18 -180°; C9-B10-O12-H19 0°    0.00
2          C5-C7-O8-C9 -18°; C7-O8-C9-B10 81°; O8-C9-B10-O11 -173°; C9-B10-O11-H18 -179°; C9-B10-O12-H19 -1°   1.04
3          C5-C7-O8-C9 24°; C7-O8-C9-B10 62°; O8-C9-B10-O11 64°; C9-B10-O11-H18 -178°; C9-B10-O12-H19 9°       3.18
4          C5-C7-O8-C9 -3°; C7-O8-C9-B10 68°; O8-C9-B10-O11 -174°; C9-B10-O11-H18 -179°; C9-B10-O12-H19 -178°  3.92

Cn1nnc(N(C#N)S(=O)(=O)[C@@H]2CSC[C@@H](CN)C2)n1:

conformer  shape                                                                                                                                           relative energy (kcal/mol)
1          N4-C5-N6-C7 -140°; C5-N6-S9-O10 33°; N6-S9-C12-C13 -63°; C15-C16-C17-N18 -63°; C16-C17-N18-H32 -75°; S9 on C12 equatorial; C17 on C16 axial     0.00
2          N4-C5-N6-C7 -83°; C5-N6-S9-O10 8°; N6-S9-C12-C13 -170°; C15-C16-C17-N18 -63°; C16-C17-N18-H32 -75°; S9 on C12 equatorial; C17 on C16 axial      0.66
3          N4-C5-N6-C7 -23°; C5-N6-S9-O10 -173°; N6-S9-C12-C13 -171°; C15-C16-C17-N18 170°; C16-C17-N18-H32 -180°; S9 on C12 equatorial; C17 on C16 axial  0.73
4          N4-C5-N6-C7 -59°; C5-N6-S9-O10 7°; N6-S9-C12-C13 -180°; C15-C16-C17-N18 -176°; C16-C17-N18-H32 -89°; S9 on C12 equatorial; C17 on C16 axial     1.09
5          N4-C5-N6-C7 129°; C5-N6-S9-O10 -160°; N6-S9-C12-C13 -161°; C15-C16-C17-N18 -63°; C16-C17-N18-H32 173°; S9 on C12 axial; C17 on C16 equatorial   1.43

Cn1nnc(NS(=O)(=O)[C@@H]2CS[C@@H]3OCN[C@H]3C2)n1:

conformer  shape                                                                                                                   relative energy (kcal/mol)
1          N4-C5-N6-S7 -53°; C5-N6-S7-O8 -29°; N6-S7-C10-C11 -159°; S7 on C10 axial; O14 on C13 equatorial; N16 on C17 equatorial  0.00
2          N4-C5-N6-S7 136°; C5-N6-S7-O8 -28°; N6-S7-C10-C11 -159°; S7 on C10 axial; O14 on C13 equatorial; N16 on C17 equatorial  0.35
3          N4-C5-N6-S7 49°; C5-N6-S7-O8 162°; N6-S7-C10-C11 -65°                                                                   1.24
4          N4-C5-N6-S7 -136°; C5-N6-S7-O8 30°; N6-S7-C10-C11 -63°                                                                  1.29
5          N4-C5-N6-S7 136°; C5-N6-S7-O8 -163°; N6-S7-C10-C11 -180°                                                                1.41

Cn1nnc(NS(=O)(=O)[C@@H]2CS[C@H]3OCN[C@H]3C2)n1:

conformer  shape                                                                                                                    relative energy (kcal/mol)
1          N4-C5-N6-S7 137°; C5-N6-S7-O8 -30°; N6-S7-C10-C11 -174°; S7 on C10 equatorial; O14 on C13 equatorial; N16 on C17 axial   0.00
2          N4-C5-N6-S7 -139°; C5-N6-S7-O8 161°; N6-S7-C10-C11 -63°; S7 on C10 equatorial; O14 on C13 equatorial; N16 on C17 axial   0.02
3          N4-C5-N6-S7 125°; C5-N6-S7-O8 -7°; N6-S7-C10-C11 -62°; S7 on C10 equatorial; O14 on C13 equatorial; N16 on C17 axial     0.96
4          N4-C5-N6-S7 -129°; C5-N6-S7-O8 140°; N6-S7-C10-C11 -174°; S7 on C10 equatorial; O14 on C13 equatorial; N16 on C17 axial  1.12
5          N4-C5-N6-S7 130°; C5-N6-S7-O8 -36°; N6-S7-C10-C11 -178°                                                                  1.78

Cn1nnc(NS(=O)(=O)c2ccsn2)c1/C=N/O:

conformer  shape                                                                                                                             relative energy (kcal/mol)
1          N4-C5-N6-S7 101°; C5-N6-S7-O8 52°; N6-S7-C10-C11 113°; C5-C15-C16-N17 -179°; C16-N17-O18-H26 179°                                 0.00
2          N4-C5-N6-S7 117°; C5-N6-S7-O8 9°; N6-S7-C10-C11 115°; C5-C15-C16-N17 -179°; C16-N17-O18-H26 179°                                  2.68
3          N4-C5-N6-S7 -19°; C5-N6-S7-O8 65°; N6-S7-C10-C11 130°; C5-C15-C16-N17 -1°; C16-N17-O18-H26 180°; hydrogen bond N6-H···N17 2.27 Å  3.21

Cn1nnc(OC(F)(F)F)n1:

conformer  shape                                relative energy (kcal/mol)
1          N4-C5-O6-C7 -7°; C5-O6-C7-F8 64°     0.00
2          N4-C5-O6-C7 171°; C5-O6-C7-F8 -177°  0.02